**Calculated enthalpies of homolysis (gas phase, 298.15 K, some bonds left out, machine-learned potential, ±0.02 eV)**

**COC(=O)c1ccc(N(C)C)[nH]1**

bond	radicals formed	enthalpy of homolysis (eV)
C-N	C[N]c1ccc(C(=O)OC)[nH]1 + [CH3]	2.699
C-O	[CH3] + CN(C)c1ccc(C([O])=O)[nH]1	3.356
N-H	COC(=O)C1=CC=C(N(C)C)[N]1 + [H]	3.508
C-H	[CH2]N(C)c1ccc(C(=O)OC)[nH]1 + [H]	3.942
C-H	[CH2]OC(=O)c1ccc(N(C)C)[nH]1 + [H]	4.279
C-O	C[O] + CN(C)c1ccc([C]=O)[nH]1	4.321
C-N	COC(=O)c1cc[c][nH]1 + C[N]C	4.429
C-C	CO[C]=O + CN(C)c1cc[c][nH]1	5.165
C-H	COC(=O)c1c[c]c(N(C)C)[nH]1 + [H]	5.182
C-H	COC(=O)c1[c]cc(N(C)C)[nH]1 + [H]	5.194

**N#CC1CCN(Br)CC1**

bond	radicals formed	enthalpy of homolysis (eV)
Br-N	N#CC1CC[N]CC1 + [Br]	2.072
C-H	N#C[C]1CCN(Br)CC1 + [H]	3.912
C-H	N#CC1[CH]CN(Br)CC1 + [H]	4.378
C-C	[C]#N + BrN1CC[CH]CC1	5.150

**C=CCC1NC(=O)C1C1CCC1**

bond	radicals formed	enthalpy of homolysis (eV)
C-C	[CH2]C=C + O=C1N[CH]C1C1CCC1	3.287
C-H	C=C[CH]C1NC(=O)C1C1CCC1 + [H]	3.752
C-C	C=CCC1[CH]C(=O)N1 + [CH]1CCC1	4.022
C-H	C=CCC1NC(=O)[C]1C1CCC1 + [H]	4.204
C-H	C=CC[C]1NC(=O)C1C1CCC1 + [H]	4.220
C-H	C=CCC1NC(=O)C1[C]1CCC1 + [H]	4.234
C-H	C=CCC1NC(=O)C1C1C[CH]C1 + [H]	4.351
C-H	C=CCC1NC(=O)C1C1[CH]CC1 + [H]	4.353
C-C	[CH]=C + [CH2]C1NC(=O)C1C1CCC1	4.357
C-H	C=[C]CC1NC(=O)C1C1CCC1 + [H]	4.687
N-H	C=CCC1[N]C(=O)C1C1CCC1 + [H]	4.711
C-H	[CH]=CCC1NC(=O)C1C1CCC1 + [H]	4.843